**Conformers (calculated, gas phase, atoms numbered as in the SMILES, hydrogens last, ±0.1 kcal/mol)**

**CC[C@H]1CCCC[C@H]2C[C@@H](C(=O)Nc3ncno3)CO[C@H]12**

| conformer | shape | ΔE (kcal/mol) |
| --- | --- | --- |
| 1 | C1-C2-C3-C4 72°; C9-C10-C11-O12 101°; C10-C11-N13-C14 -3°; C11-N13-C14-N15 176°; C7 on C8 equatorial; C11 on C10 equatorial; C3 on C21 equatorial | 0.00 |
| 2 | C1-C2-C3-C4 70°; C9-C10-C11-O12 75°; C10-C11-N13-C14 176°; C11-N13-C14-N15 -178°; C7 on C8 equatorial; C11 on C10 equatorial; C3 on C21 equatorial | 1.37 |
| 3 | C1-C2-C3-C4 66°; C9-C10-C11-O12 23°; C10-C11-N13-C14 6°; C11-N13-C14-N15 -4°; C7 on C8 equatorial; C11 on C10 equatorial; C3 on C21 equatorial | 1.54 |
| 4 | C1-C2-C3-C4 -65°; C9-C10-C11-O12 57°; C10-C11-N13-C14 -180°; C11-N13-C14-N15 -177°; C7 on C8 equatorial; C11 on C10 equatorial; C3 on C21 equatorial | 1.59 |
| 5 | C1-C2-C3-C4 -59°; C9-C10-C11-O12 23°; C10-C11-N13-C14 5°; C11-N13-C14-N15 180°; C7 on C8 equatorial; C11 on C10 equatorial; C3 on C21 equatorial | 2.36 |

**CC[C@H]1CCCCC[C@@]1(SCc1c[nH]cn1)S(=O)(=O)C1CCCC1**

| conformer | shape | ΔE (kcal/mol) |
| --- | --- | --- |
| 1 | C1-C2-C3-C4 77°; C8-C9-S10-C11 -41°; C9-S10-C11-C12 -66°; S10-C11-C12-C13 -67°; C8-C9-S17-O18 -150° | 0.00 |
| 2 | C1-C2-C3-C4 78°; C8-C9-S10-C11 -175°; C9-S10-C11-C12 -176°; S10-C11-C12-C13 -99°; C8-C9-S17-O18 -162° | 2.36 |
| 3 | C1-C2-C3-C4 75°; C8-C9-S10-C11 51°; C9-S10-C11-C12 150°; S10-C11-C12-C13 -20°; C8-C9-S17-O18 103° | 2.56 |
| 4 | C1-C2-C3-C4 154°; C8-C9-S10-C11 40°; C9-S10-C11-C12 168°; S10-C11-C12-C13 -107°; C8-C9-S17-O18 90° | 3.17 |
| 5 | C1-C2-C3-C4 76°; C8-C9-S10-C11 -77°; C9-S10-C11-C12 168°; S10-C11-C12-C13 90°; C8-C9-S17-O18 164° | 3.37 |

**CC[C@H]1CCCCC[C@H]1C(=O)c1nn[nH]n1**

| conformer | shape | ΔE (kcal/mol) |
| --- | --- | --- |
| 1 | C1-C2-C3-C4 148°; C8-C9-C10-O11 23°; C9-C10-C12-N13 7° | 0.00 |
| 2 | C1-C2-C3-C4 72°; C8-C9-C10-O11 75°; C9-C10-C12-N13 0° | 0.19 |
| 3 | C1-C2-C3-C4 -70°; C8-C9-C10-O11 18°; C9-C10-C12-N13 -165° | 0.59 |
| 4 | C1-C2-C3-C4 82°; C8-C9-C10-O11 117°; C9-C10-C12-N13 -11° | 0.64 |
| 5 | C1-C2-C3-C4 74°; C8-C9-C10-O11 101°; C9-C10-C12-N13 -8° | 0.90 |

**CC[C@H]1CCCCC[C@@H]1C(=O)c1nn[nH]n1**

| conformer | shape | ΔE (kcal/mol) |
| --- | --- | --- |
| 1 | C1-C2-C3-C4 179°; C8-C9-C10-O11 -93°; C9-C10-C12-N13 5° | 0.00 |
| 2 | C1-C2-C3-C4 73°; C8-C9-C10-O11 -99°; C9-C10-C12-N13 7° | 0.06 |
| 3 | C1-C2-C3-C4 177°; C8-C9-C10-O11 -92°; C9-C10-C12-N13 6° | 0.27 |
| 4 | C1-C2-C3-C4 179°; C8-C9-C10-O11 -93°; C9-C10-C12-N13 -174° | 0.82 |
| 5 | C1-C2-C3-C4 73°; C8-C9-C10-O11 -98°; C9-C10-C12-N13 -171° | 0.83 |